**Geometry, computed (gas phase, Å, at the energy minimum)**

45
C13H21N5O5Si
H 2.620 -3.466 -2.915
C 0.390 2.732 4.012
C 0.496 1.408 1.999
N -0.500 2.116 1.455
C 1.047 0.254 1.214
H 0.710 -2.954 -0.804
H -2.143 -0.809 0.525
C 2.317 -0.904 -1.403
H -2.353 -0.784 -4.334
N 2.101 1.022 3.884
Si -1.906 -1.135 -1.914
H -0.947 4.594 4.927
H 0.754 2.953 5.007
C -2.219 -2.974 -1.928
C 3.181 0.285 -1.114
H -1.712 -3.454 -2.767
H 0.071 0.251 -2.540
C -2.613 -0.379 -0.359
H 1.082 -2.231 0.607
O 3.209 1.347 3.499
C 0.851 -0.945 -0.935
O 1.840 -0.528 1.721
H -3.821 -0.564 -3.386
C -0.063 -0.765 -2.153
H -2.604 0.710 -3.434
H -2.484 0.705 -0.320
O 2.031 -2.900 -2.412
C -0.649 3.443 3.435
H 0.282 -1.434 -2.944
N 0.491 -2.162 -0.214
H 4.139 0.158 -1.609
O -1.300 4.458 4.044
N 0.597 0.187 -0.050
N 2.884 -1.810 -2.107
H 2.706 1.196 -1.477
H -1.863 -3.432 -1.007
H -3.287 -3.179 -2.025
C 0.963 1.716 3.268
H 3.341 0.392 -0.042
H -1.855 3.659 1.671
H -3.684 -0.584 -0.309
C -2.747 -0.371 -3.404
O 1.843 0.237 4.781
H -0.139 0.835 -0.286
C -1.054 3.104 2.141
SMILES: C/C(=N/O)[C@](N)(C[Si](C)(C)C)NC(=O)c1ncc(O)cc1[N+](=O)[O-]

45
C13H21N5O5Si
C -2.225 -2.154 -0.203
H 1.923 0.435 3.189
N -0.547 -0.462 -0.430
H 2.167 3.149 1.629
H 1.314 -1.136 2.653
H -5.074 -0.886 -1.187
C 1.639 4.349 -1.400
C -3.918 -3.871 -0.124
H 2.474 5.047 -1.465
Si 2.213 2.669 -0.810
O -6.143 -3.180 -0.765
C 0.704 0.251 -0.098
C 1.725 -0.184 2.319
H 4.348 2.746 -2.049
O -1.769 -4.979 1.542
H -4.203 -4.893 0.086
H 1.814 -1.440 -0.106
H 3.924 1.082 -1.634
N -0.178 1.285 1.828
O -0.853 -4.861 -0.429
N 1.874 -0.504 -0.491
H 3.728 3.558 0.910
N -3.119 -1.261 -0.642
O -0.152 1.455 3.221
C 3.524 2.034 -1.979
C 0.736 0.491 1.424
H 0.900 4.775 -0.719
H -6.340 -4.091 -0.536
O -0.064 -2.339 0.761
H -1.324 0.061 -0.805
H 2.648 -0.380 1.783
H 1.879 -0.594 -1.500
H 3.332 1.876 1.256
C 2.920 2.824 0.910
H 1.182 4.287 -2.390
H -0.873 2.072 3.359
H 3.125 1.894 -2.986
C -0.837 -1.666 0.090
H -0.172 2.157 -0.502
H 0.478 1.343 -1.919
N -1.644 -4.506 0.425
C -2.605 -3.466 0.038
C -4.378 -1.630 -0.826
C -4.830 -2.926 -0.564
C 0.674 1.570 -0.864
SMILES: C/C(=N\O)[C@](N)(C[Si](C)(C)C)NC(=O)c1ncc(O)cc1[N+](=O)[O-]

31
C7H10BrN4O7PS
Br -2.200 -0.536 3.166
O 2.193 -1.325 3.862
O 2.622 0.881 -1.893
H 1.095 -0.685 -0.240
C -0.330 0.291 -1.445
O 2.896 1.230 0.554
O -3.505 -1.627 0.122
O -1.323 -1.557 0.742
H -0.233 -1.757 -2.014
N -1.300 1.105 -1.626
H 0.865 -0.695 -2.895
C 0.639 0.308 -0.291
C 1.525 2.968 -0.809
N 1.416 -0.266 3.549
C -0.138 -0.774 -2.477
N 1.600 -1.648 1.828
S 2.095 1.310 -0.633
P -0.003 0.721 1.421
O -2.035 -3.276 -0.352
H -2.331 0.233 0.827
O -1.371 2.066 -0.598
H 0.862 3.029 -1.666
H -2.170 2.551 -0.821
C -2.412 -2.109 0.167
H 2.428 3.552 -0.973
H -0.877 -0.667 -3.266
C -1.548 -0.307 1.349
H -2.822 -3.661 -0.754
N 2.280 -2.160 2.745
H 1.026 3.275 0.105
C 1.052 -0.469 2.317
SMILES: C/C(=N/O)[C@H]([P@](c1nnon1)[C@H](Br)OC(=O)O)S(C)(=O)=O

31
C7H10BrN4O7PS
H 1.552 2.212 -1.675
O -2.987 -0.352 -0.400
H 0.530 -0.631 -3.172
O 1.540 2.472 1.116
Br -1.493 -2.075 1.142
O -2.336 2.101 3.127
O 3.418 0.847 0.956
C 2.284 -2.154 0.368
O -5.003 -0.623 -1.238
H -5.070 0.056 -0.558
H 0.949 -0.221 1.420
N -2.232 2.003 1.781
H 2.926 1.061 -1.782
H -1.343 -1.294 -1.195
C -1.647 -0.766 -0.297
H 3.190 2.718 -1.158
N 1.368 -1.339 -1.657
P -0.655 0.797 -0.107
O -3.347 -1.896 -2.029
C 2.489 1.889 -1.233
C -3.748 -1.049 -1.298
N -1.307 1.355 3.706
C -1.207 1.229 1.579
H 1.646 -2.590 1.137
S 2.204 1.397 0.434
H 2.635 -2.935 -0.299
C 0.993 0.060 0.363
C 1.512 -1.133 -0.402
H 3.130 -1.675 0.860
N -0.639 0.836 2.785
O 0.647 -0.300 -2.277
SMILES: C/C(=N/O)[C@H]([P@](c1nnon1)[C@@H](Br)OC(=O)O)S(C)(=O)=O